Calculated acidities of C=Cc1cc(CN)n[nH]1 (isolated molecules, 298.15 K, from a machine-learned potential, ±0.5 kcal/mol)

ion formed: atom | deprotonation enthalpy (kcal/mol)
C=Cc1cc(CN)n[n-]1: N | 345.8
C=Cc1cc(C[NH-])n[nH]1: N | 393.3